A relaxed molecule, calculated positions (Å). Atoms in the order of the SMILES, hydrogens last

CC(C)(C)/C=C(/CN)C1CC1

Double bond: C5=C6

atom x y z
C1 -1.897 -0.863 0.570
C2 -1.569 0.612 0.347
C3 -2.122 1.058 -1.011
C4 -2.262 1.422 1.447
C5 -0.094 0.945 0.400
C6 1.002 0.229 0.107
C7 2.360 0.872 0.284
N8 3.236 0.202 1.244
C9 1.006 -1.201 -0.338
C10 2.053 -1.708 -1.297
C11 0.627 -1.573 -1.747
H12 -2.980 -0.985 0.633
H13 -1.464 -1.222 1.505
H14 -1.537 -1.489 -0.242
H15 -3.204 0.916 -1.044
H16 -1.911 2.113 -1.189
H17 -1.674 0.481 -1.819
H18 -3.341 1.266 1.413
H19 -2.069 2.489 1.328
H20 -1.904 1.121 2.433
H21 0.093 1.974 0.704
H22 2.892 0.906 -0.669
H23 2.228 1.905 0.603
H24 2.764 0.136 2.138
H25 3.406 -0.749 0.943
H26 0.704 -1.920 0.413
H27 2.442 -2.702 -1.139
H28 2.767 -1.002 -1.695
H29 0.051 -2.473 -1.902
H30 0.397 -0.760 -2.420